Computed enthalpies of homolysis (isolated molecules, 298.15 K, machine-learned potential, ±0.019 eV):

NC(=O)CCCF:

bond,radicals formed,enthalpy of homolysis (eV)
C-F,[CH2]CCC(N)=O + [F] (fluorine atom),4.958
N-H,[NH]C(=O)CCCF + [H] (hydrogen atom),4.878
C-H,NC(=O)CC[CH]F + [H] (hydrogen atom),4.341
C-H,NC(=O)C[CH]CF + [H] (hydrogen atom),4.322
C-N,[NH2] (amino radical) + O=[C]CCCF,4.308
C-H,NC(=O)[CH]CCF + [H] (hydrogen atom),4.128
C-C,[CH2]CC(N)=O + [CH2]F,4.040
C-C,N[C]=O + [CH2]CCF,3.837
C-C,[CH2]C(N)=O + [CH2]CF,3.829

C=CC1CN1:

bond,radicals formed,enthalpy of homolysis (eV)
C-H,[CH]=CC1CN1 + [H] (hydrogen atom),4.833
C-H,C=[C]C1CN1 + [H] (hydrogen atom),4.678
C-C,[CH]=C (vinyl radical) + [CH]1CN1,4.671
C-H,C=CC1[CH]N1 + [H] (hydrogen atom),4.545
N-H,C=CC1C[N]1 + [H] (hydrogen atom),4.100
C-H,C=C[C]1CN1 + [H] (hydrogen atom),4.067

N#CCCC(N)O:

bond,radicals formed,enthalpy of homolysis (eV)
C-C,[C]#N + [CH2]CC(N)O,5.295
O-H,N#CCCC(N)[O] + [H] (hydrogen atom),4.646
C-H,N#CC[CH]C(N)O + [H] (hydrogen atom),4.446
N-H,N#CCCC([NH])O + [H] (hydrogen atom),4.434
C-O,N#CCC[CH]N + [OH] (hydroxyl radical),4.103
C-H,N#CCC[C](N)O + [H] (hydrogen atom),4.096
C-H,N#C[CH]CC(N)O + [H] (hydrogen atom),4.059
C-N,N#CCC[CH]O + [NH2] (amino radical),3.860
C-C,[CH2]CC#N + N[CH]O,3.856
C-C,[CH2]C#N + [CH2]C(N)O,3.688

C[SiH2]N(C)C:

bond,radicals formed,enthalpy of homolysis (eV)
C-H,[CH2][SiH2]N(C)C + [H] (hydrogen atom),4.387
N-Si,C[SiH2] + C[N]C,4.052
C-H,[CH2]N(C)[SiH2]C + [H] (hydrogen atom),3.954
Si-H,C[SiH]N(C)C + [H] (hydrogen atom),3.936
C-Si,[CH3] (methyl radical) + CN(C)[SiH2],3.804
C-N,C[N][SiH2]C + [CH3] (methyl radical),3.678

NC(=O)CCOC=O:

bond,radicals formed,enthalpy of homolysis (eV)
N-H,[NH]C(=O)CCOC=O + [H] (hydrogen atom),4.878
C-H,NC(=O)C[CH]OC=O + [H] (hydrogen atom),4.322
C-N,[NH2] (amino radical) + O=[C]CCOC=O,4.318
C-O,NC(=O)CC[O] + [CH]=O (formyl radical),4.307
C-H,NC(=O)CCO[C]=O + [H] (hydrogen atom),4.301
C-H,NC(=O)[CH]COC=O + [H] (hydrogen atom),4.166
C-O,[CH2]CC(N)=O + [O]C=O,3.990
C-C,N[C]=O + [CH2]COC=O,3.819
C-C,[CH2]C(N)=O + [CH2]OC=O,3.751

COC[Si](C)(C)C:

bond,radicals formed,enthalpy of homolysis (eV)
C-H,[CH2][Si](C)(C)COC + [H] (hydrogen atom),4.383
C-H,[CH2]OC[Si](C)(C)C + [H] (hydrogen atom),4.165
C-Si,COC[Si](C)C + [CH3] (methyl radical),4.029
C-H,CO[CH][Si](C)(C)C + [H] (hydrogen atom),3.915
C-Si,[CH2]OC + C[Si](C)C,3.628
C-O,C[O] (methoxy radical) + [CH2][Si](C)(C)C,3.447
C-O,[CH3] (methyl radical) + C[Si](C)(C)C[O],3.213

CC(C)c1cc[nH]c1:

bond,radicals formed,enthalpy of homolysis (eV)
C-H,CC(C)c1[c][nH]cc1 + [H] (hydrogen atom),5.193
C-H,CC(C)c1c[c][nH]c1 + [H] (hydrogen atom),5.175
C-H,CC(C)c1[c]c[nH]c1 + [H] (hydrogen atom),5.155
C-C,C[CH]C (isopropyl radical) + [c]1cc[nH]c1,4.633
C-H,[CH2]C(C)c1cc[nH]c1 + [H] (hydrogen atom),4.413
N-H,CC(C)C1=C[N]C=C1 + [H] (hydrogen atom),4.059
C-H,C[C](C)c1cc[nH]c1 + [H] (hydrogen atom),3.773
C-C,[CH3] (methyl radical) + C[CH]c1cc[nH]c1,3.358

N#CC1CCN(CN)C1:

bond,radicals formed,enthalpy of homolysis (eV)
C-C,[C]#N + NCN1C[CH]CC1,5.119
N-H,N#CC1CCN(C[NH])C1 + [H] (hydrogen atom),4.365
C-H,N#CC1[CH]CN(CN)C1 + [H] (hydrogen atom),4.292
C-H,N#CC1CCN([CH]N)C1 + [H] (hydrogen atom),4.007
C-H,N#CC1[CH]N(CN)CC1 + [H] (hydrogen atom),3.958
C-H,N#CC1C[CH]N(CN)C1 + [H] (hydrogen atom),3.953
C-H,N#C[C]1CCN(CN)C1 + [H] (hydrogen atom),3.868
C-N,[CH2]N1CCC(C#N)C1 + [NH2] (amino radical),3.517
C-N,N#CC1CC[N]C1 + [CH2]N,3.215